Computed geometry (isolated molecules, Å, at the energy minimum)

C[C@](O)(C#N)c1cccs1, C7H7NOS:

17
C[C@](O)(C#N)c1cccs1 C7H7NOS
C 0.421 0.515 -2.108
C 0.910 0.482 -0.665
O 1.392 1.787 -0.390
C 2.020 -0.497 -0.553
N 2.884 -1.259 -0.459
C -0.177 0.078 0.299
C -0.277 -1.058 1.052
C -1.471 -1.098 1.823
C -2.245 0.010 1.637
S -1.537 1.108 0.532
H -0.385 1.241 -2.185
H 1.237 0.812 -2.762
H 0.054 -0.465 -2.402
H 1.621 1.833 0.544
H 0.478 -1.831 1.054
H -1.736 -1.907 2.486
H -3.188 0.248 2.099

Rotational constants (GHz): 2.077, 0.928, 0.735

NC(=O)N(C(=O)C1CCC1)c1nnc(B(O)O)cc1OC(F)(F)F, C11H12BF3N4O5:

36
NC(=O)N(C(=O)C1CCC1)c1nnc(B(O)O)cc1OC(F)(F)F C11H12BF3N4O5
N -1.546 2.596 -2.639
C -0.558 1.765 -2.281
O 0.514 1.660 -2.839
N -0.806 0.960 -1.122
C -1.988 0.907 -0.383
O -2.974 1.547 -0.700
C -1.991 0.014 0.826
C -2.594 -1.408 0.645
C -3.261 -1.245 2.027
C -3.081 0.282 1.883
C 0.279 0.103 -0.799
N 0.110 -1.182 -1.037
N 1.088 -2.038 -0.751
C 2.244 -1.590 -0.255
B 3.308 -2.725 0.009
O 3.004 -4.008 -0.281
O 4.508 -2.368 0.530
C 2.482 -0.236 0.015
C 1.458 0.636 -0.257
O 1.439 1.983 -0.029
C 2.575 2.612 0.370
F 2.304 3.896 0.431
F 3.579 2.419 -0.474
F 2.971 2.202 1.573
H -2.433 2.550 -2.163
H -1.401 3.121 -3.479
H -1.004 -0.049 1.281
H -1.893 -2.222 0.487
H -3.330 -1.403 -0.157
H -4.272 -1.623 2.146
H -2.632 -1.650 2.818
H -2.789 0.854 2.760
H -3.944 0.746 1.412
H 2.111 -4.055 -0.645
H 5.092 -3.120 0.654
H 3.431 0.069 0.425

Rotational constants (GHz): 0.256, 0.200, 0.146